Bond dissociation enthalpy by substituent, calculated (isolated molecules, 298.15 K, ±2 kJ/mol)

{"substituent": "H", "molecule": "COC1CCNCC1", "product": "COC1C[CH]NCC1 + [H]", "bond_dissociation_enthalpy_kj_per_mol": 383}
{"substituent": "methylsulfonyl", "molecule": "COC1CCN(S(C)(=O)=O)CC1", "product": "COC1C[CH]N(S(C)(=O)=O)CC1 + [H]", "bond_dissociation_enthalpy_kj_per_mol": 397}
{"substituent": "hydroxy", "molecule": "COC1CCN(O)CC1", "product": "COC1C[CH]N(O)CC1 + [H]", "bond_dissociation_enthalpy_kj_per_mol": 397}
{"substituent": "methoxycarbonyl", "molecule": "COC(=O)N1CCC(OC)CC1", "product": "COC(=O)N1[CH]CC(OC)CC1 + [H]", "bond_dissociation_enthalpy_kj_per_mol": 396}
{"substituent": "trifluoromethyl", "molecule": "COC1CCN(C(F)(F)F)CC1", "product": "COC1C[CH]N(C(F)(F)F)CC1 + [H]", "bond_dissociation_enthalpy_kj_per_mol": 399}
{"substituent": "hydroxymethyl", "molecule": "COC1CCN(CO)CC1", "product": "COC1C[CH]N(CO)CC1 + [H]", "bond_dissociation_enthalpy_kj_per_mol": 386}
{"substituent": "cyano", "molecule": "COC1CCN(C#N)CC1", "product": "COC1C[CH]N(C#N)CC1 + [H]", "bond_dissociation_enthalpy_kj_per_mol": 397}
{"substituent": "fluoro", "molecule": "COC1CCN(F)CC1", "product": "COC1C[CH]N(F)CC1 + [H]", "bond_dissociation_enthalpy_kj_per_mol": 402}
{"substituent": "vinyl", "molecule": "C=CN1CCC(OC)CC1", "product": "C=CN1[CH]CC(OC)CC1 + [H]", "bond_dissociation_enthalpy_kj_per_mol": 386}
{"substituent": "benzyl", "molecule": "COC1CCN(Cc2ccccc2)CC1", "product": "COC1C[CH]N(Cc2ccccc2)CC1 + [H]", "bond_dissociation_enthalpy_kj_per_mol": 386}
{"substituent": "formyl", "molecule": "COC1CCN(C=O)CC1", "product": "COC1C[CH]N(C=O)CC1 + [H]", "bond_dissociation_enthalpy_kj_per_mol": 392}
{"substituent": "acetoxy", "molecule": "COC1CCN(OC(C)=O)CC1", "product": "COC1C[CH]N(OC(C)=O)CC1 + [H]", "bond_dissociation_enthalpy_kj_per_mol": 400}
{"substituent": "methyl", "molecule": "COC1CCN(C)CC1", "product": "COC1C[CH]N(C)CC1 + [H]", "bond_dissociation_enthalpy_kj_per_mol": 385}
{"substituent": "carbamoyl", "molecule": "COC1CCN(C(N)=O)CC1", "product": "COC1C[CH]N(C(N)=O)CC1 + [H]", "bond_dissociation_enthalpy_kj_per_mol": 382}
{"substituent": "carboxy", "molecule": "COC1CCN(C(=O)O)CC1", "product": "COC1C[CH]N(C(=O)O)CC1 + [H]", "bond_dissociation_enthalpy_kj_per_mol": 393}
{"substituent": "acetyl", "molecule": "COC1CCN(C(C)=O)CC1", "product": "COC1C[CH]N(C(C)=O)CC1 + [H]", "bond_dissociation_enthalpy_kj_per_mol": 386}
{"substituent": "acetamido", "molecule": "COC1CCN(NC(C)=O)CC1", "product": "COC1C[CH]N(NC(C)=O)CC1 + [H]", "bond_dissociation_enthalpy_kj_per_mol": 394}
{"substituent": "cyclopropyl", "molecule": "COC1CCN(C2CC2)CC1", "product": "COC1C[CH]N(C2CC2)CC1 + [H]", "bond_dissociation_enthalpy_kj_per_mol": 387}
{"substituent": "phenyl", "molecule": "COC1CCN(c2ccccc2)CC1", "product": "COC1C[CH]N(c2ccccc2)CC1 + [H]", "bond_dissociation_enthalpy_kj_per_mol": 377}
{"substituent": "methylthio", "molecule": "COC1CCN(SC)CC1", "product": "COC1C[CH]N(SC)CC1 + [H]", "bond_dissociation_enthalpy_kj_per_mol": 393}
{"substituent": "ethynyl", "molecule": "C#CN1CCC(OC)CC1", "product": "C#CN1[CH]CC(OC)CC1 + [H]", "bond_dissociation_enthalpy_kj_per_mol": 391}
{"substituent": "dimethylamino", "molecule": "COC1CCN(N(C)C)CC1", "product": "COC1C[CH]N(N(C)C)CC1 + [H]", "bond_dissociation_enthalpy_kj_per_mol": 387}
{"substituent": "aminomethyl", "molecule": "COC1CCN(CN)CC1", "product": "COC1C[CH]N(CN)CC1 + [H]", "bond_dissociation_enthalpy_kj_per_mol": 384}
{"substituent": "methoxy", "molecule": "COC1CCN(OC)CC1", "product": "COC1C[CH]N(OC)CC1 + [H]", "bond_dissociation_enthalpy_kj_per_mol": 397}
{"substituent": "tert-butyl", "molecule": "COC1CCN(C(C)(C)C)CC1", "product": "COC1C[CH]N(C(C)(C)C)CC1 + [H]", "bond_dissociation_enthalpy_kj_per_mol": 381}
{"substituent": "amino", "molecule": "COC1CCN(N)CC1", "product": "COC1C[CH]N(N)CC1 + [H]", "bond_dissociation_enthalpy_kj_per_mol": 388}
{"substituent": "nitro", "molecule": "COC1CCN([N+](=O)[O-])CC1", "product": "COC1C[CH]N([N+](=O)[O-])CC1 + [H]", "bond_dissociation_enthalpy_kj_per_mol": 391}
{"substituent": "mercapto", "molecule": "COC1CCN(S)CC1", "product": "COC1C[CH]N(S)CC1 + [H]", "bond_dissociation_enthalpy_kj_per_mol": 391}
{"substituent": "ethyl", "molecule": "CCN1CCC(OC)CC1", "product": "CCN1[CH]CC(OC)CC1 + [H]", "bond_dissociation_enthalpy_kj_per_mol": 384}

{"substituent": "trifluoromethyl", "molecule": "CN(C)c1ccc(C(F)(F)F)[nH]1", "product": "CN(C)c1[c]cc(C(F)(F)F)[nH]1 + [H]", "bond_dissociation_enthalpy_kj_per_mol": 502}
{"substituent": "cyclopropyl", "molecule": "CN(C)c1ccc(C2CC2)[nH]1", "product": "CN(C)c1[c]cc(C2CC2)[nH]1 + [H]", "bond_dissociation_enthalpy_kj_per_mol": 499}
{"substituent": "mercapto", "molecule": "CN(C)c1ccc(S)[nH]1", "product": "CN(C)c1[c]cc(S)[nH]1 + [H]", "bond_dissociation_enthalpy_kj_per_mol": 499}
{"substituent": "chloro", "molecule": "CN(C)c1ccc(Cl)[nH]1", "product": "CN(C)c1[c]cc(Cl)[nH]1 + [H]", "bond_dissociation_enthalpy_kj_per_mol": 500}
{"substituent": "carbamoyl", "molecule": "CN(C)c1ccc(C(N)=O)[nH]1", "product": "CN(C)c1[c]cc(C(N)=O)[nH]1 + [H]", "bond_dissociation_enthalpy_kj_per_mol": 500}
{"substituent": "acetyl", "molecule": "CC(=O)c1ccc(N(C)C)[nH]1", "product": "CC(=O)c1c[c]c(N(C)C)[nH]1 + [H]", "bond_dissociation_enthalpy_kj_per_mol": 499}
{"substituent": "phenyl", "molecule": "CN(C)c1ccc(-c2ccccc2)[nH]1", "product": "CN(C)c1[c]cc(-c2ccccc2)[nH]1 + [H]", "bond_dissociation_enthalpy_kj_per_mol": 500}
{"substituent": "methylsulfonyl", "molecule": "CN(C)c1ccc(S(C)(=O)=O)[nH]1", "product": "CN(C)c1[c]cc(S(C)(=O)=O)[nH]1 + [H]", "bond_dissociation_enthalpy_kj_per_mol": 501}
{"substituent": "benzyl", "molecule": "CN(C)c1ccc(Cc2ccccc2)[nH]1", "product": "CN(C)c1[c]cc(Cc2ccccc2)[nH]1 + [H]", "bond_dissociation_enthalpy_kj_per_mol": 499}
{"substituent": "amino", "molecule": "CN(C)c1ccc(N)[nH]1", "product": "CN(C)c1[c]cc(N)[nH]1 + [H]", "bond_dissociation_enthalpy_kj_per_mol": 498}
{"substituent": "cyano", "molecule": "CN(C)c1ccc(C#N)[nH]1", "product": "CN(C)c1[c]cc(C#N)[nH]1 + [H]", "bond_dissociation_enthalpy_kj_per_mol": 503}
{"substituent": "formyl", "molecule": "CN(C)c1ccc(C=O)[nH]1", "product": "CN(C)c1[c]cc(C=O)[nH]1 + [H]", "bond_dissociation_enthalpy_kj_per_mol": 499}
{"substituent": "aminomethyl", "molecule": "CN(C)c1ccc(CN)[nH]1", "product": "CN(C)c1[c]cc(CN)[nH]1 + [H]", "bond_dissociation_enthalpy_kj_per_mol": 499}
{"substituent": "fluoro", "molecule": "CN(C)c1ccc(F)[nH]1", "product": "CN(C)c1[c]cc(F)[nH]1 + [H]", "bond_dissociation_enthalpy_kj_per_mol": 500}
{"substituent": "isopropyl", "molecule": "CC(C)c1ccc(N(C)C)[nH]1", "product": "CC(C)c1c[c]c(N(C)C)[nH]1 + [H]", "bond_dissociation_enthalpy_kj_per_mol": 499}
{"substituent": "nitro", "molecule": "CN(C)c1ccc([N+](=O)[O-])[nH]1", "product": "CN(C)c1[c]cc([N+](=O)[O-])[nH]1 + [H]", "bond_dissociation_enthalpy_kj_per_mol": 502}
{"substituent": "methoxycarbonyl", "molecule": "COC(=O)c1ccc(N(C)C)[nH]1", "product": "COC(=O)c1c[c]c(N(C)C)[nH]1 + [H]", "bond_dissociation_enthalpy_kj_per_mol": 500}
{"substituent": "tert-butyl", "molecule": "CN(C)c1ccc(C(C)(C)C)[nH]1", "product": "CN(C)c1[c]cc(C(C)(C)C)[nH]1 + [H]", "bond_dissociation_enthalpy_kj_per_mol": 499}
{"substituent": "acetamido", "molecule": "CC(=O)Nc1ccc(N(C)C)[nH]1", "product": "CC(=O)Nc1c[c]c(N(C)C)[nH]1 + [H]", "bond_dissociation_enthalpy_kj_per_mol": 501}
{"substituent": "bromo", "molecule": "CN(C)c1ccc(Br)[nH]1", "product": "CN(C)c1[c]cc(Br)[nH]1 + [H]", "bond_dissociation_enthalpy_kj_per_mol": 500}
{"substituent": "ethyl", "molecule": "CCc1ccc(N(C)C)[nH]1", "product": "CCc1c[c]c(N(C)C)[nH]1 + [H]", "bond_dissociation_enthalpy_kj_per_mol": 499}
{"substituent": "ethynyl", "molecule": "C#Cc1ccc(N(C)C)[nH]1", "product": "C#Cc1c[c]c(N(C)C)[nH]1 + [H]", "bond_dissociation_enthalpy_kj_per_mol": 501}
{"substituent": "hydroxy", "molecule": "CN(C)c1ccc(O)[nH]1", "product": "CN(C)c1[c]cc(O)[nH]1 + [H]", "bond_dissociation_enthalpy_kj_per_mol": 499}
{"substituent": "acetoxy", "molecule": "CC(=O)Oc1ccc(N(C)C)[nH]1", "product": "CC(=O)Oc1c[c]c(N(C)C)[nH]1 + [H]", "bond_dissociation_enthalpy_kj_per_mol": 500}
{"substituent": "methylthio", "molecule": "CSc1ccc(N(C)C)[nH]1", "product": "CSc1c[c]c(N(C)C)[nH]1 + [H]", "bond_dissociation_enthalpy_kj_per_mol": 498}
{"substituent": "H", "molecule": "CN(C)c1ccc[nH]1", "product": "CN(C)c1[c]cc[nH]1 + [H]", "bond_dissociation_enthalpy_kj_per_mol": 500}
{"substituent": "methyl", "molecule": "Cc1ccc(N(C)C)[nH]1", "product": "Cc1c[c]c(N(C)C)[nH]1 + [H]", "bond_dissociation_enthalpy_kj_per_mol": 499}
{"substituent": "methoxy", "molecule": "COc1ccc(N(C)C)[nH]1", "product": "COc1c[c]c(N(C)C)[nH]1 + [H]", "bond_dissociation_enthalpy_kj_per_mol": 498}
{"substituent": "hydroxymethyl", "molecule": "CN(C)c1ccc(CO)[nH]1", "product": "CN(C)c1[c]cc(CO)[nH]1 + [H]", "bond_dissociation_enthalpy_kj_per_mol": 500}
{"substituent": "vinyl", "molecule": "C=Cc1ccc(N(C)C)[nH]1", "product": "C=Cc1c[c]c(N(C)C)[nH]1 + [H]", "bond_dissociation_enthalpy_kj_per_mol": 500}
{"substituent": "dimethylamino", "molecule": "CN(C)c1ccc(N(C)C)[nH]1", "product": "CN(C)c1[c]cc(N(C)C)[nH]1 + [H]", "bond_dissociation_enthalpy_kj_per_mol": 496}
{"substituent": "carboxy", "molecule": "CN(C)c1ccc(C(=O)O)[nH]1", "product": "CN(C)c1[c]cc(C(=O)O)[nH]1 + [H]", "bond_dissociation_enthalpy_kj_per_mol": 500}

{"substituent": "carboxy", "molecule": "CC(=O)Oc1ccc(C(=O)O)cc1", "product": "CC(=O)Oc1[c]cc(C(=O)O)cc1 + [H]", "bond_dissociation_enthalpy_kj_per_mol": 476}
{"substituent": "propargyl", "molecule": "C#CCc1ccc(OC(C)=O)cc1", "product": "C#CCc1c[c]c(OC(C)=O)cc1 + [H]", "bond_dissociation_enthalpy_kj_per_mol": 476}
{"substituent": "cyclopropyl", "molecule": "CC(=O)Oc1ccc(C2CC2)cc1", "product": "CC(=O)Oc1[c]cc(C2CC2)cc1 + [H]", "bond_dissociation_enthalpy_kj_per_mol": 476}
{"substituent": "formyl", "molecule": "CC(=O)Oc1ccc(C=O)cc1", "product": "CC(=O)Oc1[c]cc(C=O)cc1 + [H]", "bond_dissociation_enthalpy_kj_per_mol": 476}
{"substituent": "acetoxy", "molecule": "CC(=O)Oc1ccc(OC(C)=O)cc1", "product": "CC(=O)Oc1[c]cc(OC(C)=O)cc1 + [H]", "bond_dissociation_enthalpy_kj_per_mol": 477}
{"substituent": "oxiranyl", "molecule": "CC(=O)Oc1ccc(C2CO2)cc1", "product": "CC(=O)Oc1[c]cc(C2CO2)cc1 + [H]", "bond_dissociation_enthalpy_kj_per_mol": 476}
{"substituent": "acetyl", "molecule": "CC(=O)Oc1ccc(C(C)=O)cc1", "product": "CC(=O)Oc1[c]cc(C(C)=O)cc1 + [H]", "bond_dissociation_enthalpy_kj_per_mol": 480}
{"substituent": "H", "molecule": "CC(=O)Oc1ccccc1", "product": "CC(=O)Oc1[c]cccc1 + [H]", "bond_dissociation_enthalpy_kj_per_mol": 477}
{"substituent": "carbamoyl", "molecule": "CC(=O)Oc1ccc(C(N)=O)cc1", "product": "CC(=O)Oc1[c]cc(C(N)=O)cc1 + [H]", "bond_dissociation_enthalpy_kj_per_mol": 476}
{"substituent": "ethynyl", "molecule": "C#Cc1ccc(OC(C)=O)cc1", "product": "C#Cc1c[c]c(OC(C)=O)cc1 + [H]", "bond_dissociation_enthalpy_kj_per_mol": 476}
{"substituent": "methylthio", "molecule": "CSc1ccc(OC(C)=O)cc1", "product": "CSc1c[c]c(OC(C)=O)cc1 + [H]", "bond_dissociation_enthalpy_kj_per_mol": 472}
{"substituent": "4-methylphenyl", "molecule": "CC(=O)Oc1ccc(-c2ccc(C)cc2)cc1", "product": "CC(=O)Oc1[c]cc(-c2ccc(C)cc2)cc1 + [H]", "bond_dissociation_enthalpy_kj_per_mol": 479}
{"substituent": "tert-butyl", "molecule": "CC(=O)Oc1ccc(C(C)(C)C)cc1", "product": "CC(=O)Oc1[c]cc(C(C)(C)C)cc1 + [H]", "bond_dissociation_enthalpy_kj_per_mol": 475}
{"substituent": "ethyl", "molecule": "CCc1ccc(OC(C)=O)cc1", "product": "CCc1c[c]c(OC(C)=O)cc1 + [H]", "bond_dissociation_enthalpy_kj_per_mol": 476}
{"substituent": "hydroxy", "molecule": "CC(=O)Oc1ccc(O)cc1", "product": "CC(=O)Oc1[c]cc(O)cc1 + [H]", "bond_dissociation_enthalpy_kj_per_mol": 476}
{"substituent": "bromo", "molecule": "CC(=O)Oc1ccc(Br)cc1", "product": "CC(=O)Oc1[c]cc(Br)cc1 + [H]", "bond_dissociation_enthalpy_kj_per_mol": 481}
{"substituent": "methylsulfonyl", "molecule": "CC(=O)Oc1ccc(S(C)(=O)=O)cc1", "product": "CC(=O)Oc1[c]cc(S(C)(=O)=O)cc1 + [H]", "bond_dissociation_enthalpy_kj_per_mol": 477}
{"substituent": "vinyl", "molecule": "C=Cc1ccc(OC(C)=O)cc1", "product": "C=Cc1c[c]c(OC(C)=O)cc1 + [H]", "bond_dissociation_enthalpy_kj_per_mol": 475}
{"substituent": "methoxy", "molecule": "COc1ccc(OC(C)=O)cc1", "product": "COc1c[c]c(OC(C)=O)cc1 + [H]", "bond_dissociation_enthalpy_kj_per_mol": 475}
{"substituent": "hydroxymethyl", "molecule": "CC(=O)Oc1ccc(CO)cc1", "product": "CC(=O)Oc1[c]cc(CO)cc1 + [H]", "bond_dissociation_enthalpy_kj_per_mol": 476}
{"substituent": "nitro", "molecule": "CC(=O)Oc1ccc([N+](=O)[O-])cc1", "product": "CC(=O)Oc1[c]cc([N+](=O)[O-])cc1 + [H]", "bond_dissociation_enthalpy_kj_per_mol": 483}
{"substituent": "aminomethyl", "molecule": "CC(=O)Oc1ccc(CN)cc1", "product": "CC(=O)Oc1[c]cc(CN)cc1 + [H]", "bond_dissociation_enthalpy_kj_per_mol": 476}
{"substituent": "dimethylamino", "molecule": "CC(=O)Oc1ccc(N(C)C)cc1", "product": "CC(=O)Oc1[c]cc(N(C)C)cc1 + [H]", "bond_dissociation_enthalpy_kj_per_mol": 475}
{"substituent": "trifluoromethyl", "molecule": "CC(=O)Oc1ccc(C(F)(F)F)cc1", "product": "CC(=O)Oc1[c]cc(C(F)(F)F)cc1 + [H]", "bond_dissociation_enthalpy_kj_per_mol": 477}
{"substituent": "fluoro", "molecule": "CC(=O)Oc1ccc(F)cc1", "product": "CC(=O)Oc1[c]cc(F)cc1 + [H]", "bond_dissociation_enthalpy_kj_per_mol": 476}
{"substituent": "methylsulfinyl", "molecule": "CC(=O)Oc1ccc(S(C)=O)cc1", "product": "CC(=O)Oc1[c]cc(S(C)=O)cc1 + [H]", "bond_dissociation_enthalpy_kj_per_mol": 476}
{"substituent": "chloromethyl", "molecule": "CC(=O)Oc1ccc(CCl)cc1", "product": "CC(=O)Oc1[c]cc(CCl)cc1 + [H]", "bond_dissociation_enthalpy_kj_per_mol": 476}
{"substituent": "isopropyl", "molecule": "CC(=O)Oc1ccc(C(C)C)cc1", "product": "CC(=O)Oc1[c]cc(C(C)C)cc1 + [H]", "bond_dissociation_enthalpy_kj_per_mol": 475}
{"substituent": "methoxycarbonyl", "molecule": "COC(=O)c1ccc(OC(C)=O)cc1", "product": "COC(=O)c1c[c]c(OC(C)=O)cc1 + [H]", "bond_dissociation_enthalpy_kj_per_mol": 476}
{"substituent": "mercapto", "molecule": "CC(=O)Oc1ccc(S)cc1", "product": "CC(=O)Oc1[c]cc(S)cc1 + [H]", "bond_dissociation_enthalpy_kj_per_mol": 475}
{"substituent": "amino", "molecule": "CC(=O)Oc1ccc(N)cc1", "product": "CC(=O)Oc1[c]cc(N)cc1 + [H]", "bond_dissociation_enthalpy_kj_per_mol": 476}
{"substituent": "benzyl", "molecule": "CC(=O)Oc1ccc(Cc2ccccc2)cc1", "product": "CC(=O)Oc1[c]cc(Cc2ccccc2)cc1 + [H]", "bond_dissociation_enthalpy_kj_per_mol": 475}
{"substituent": "cyano", "molecule": "CC(=O)Oc1ccc(C#N)cc1", "product": "CC(=O)Oc1[c]cc(C#N)cc1 + [H]", "bond_dissociation_enthalpy_kj_per_mol": 476}
{"substituent": "acetamido", "molecule": "CC(=O)Nc1ccc(OC(C)=O)cc1", "product": "CC(=O)Nc1c[c]c(OC(C)=O)cc1 + [H]", "bond_dissociation_enthalpy_kj_per_mol": 476}
{"substituent": "phenyl", "molecule": "CC(=O)Oc1ccc(-c2ccccc2)cc1", "product": "CC(=O)Oc1[c]cc(-c2ccccc2)cc1 + [H]", "bond_dissociation_enthalpy_kj_per_mol": 475}
{"substituent": "methyl", "molecule": "CC(=O)Oc1ccc(C)cc1", "product": "CC(=O)Oc1[c]cc(C)cc1 + [H]", "bond_dissociation_enthalpy_kj_per_mol": 475}
{"substituent": "fluoromethyl", "molecule": "CC(=O)Oc1ccc(CF)cc1", "product": "CC(=O)Oc1[c]cc(CF)cc1 + [H]", "bond_dissociation_enthalpy_kj_per_mol": 476}
{"substituent": "chloro", "molecule": "CC(=O)Oc1ccc(Cl)cc1", "product": "CC(=O)Oc1[c]cc(Cl)cc1 + [H]", "bond_dissociation_enthalpy_kj_per_mol": 475}